## Proton affinities, computed (gas phase, 298.15 K, from a machine-learned potential, ±1.8 kJ/mol)

### CC1CS1

ion formed: atom; proton affinity (kJ/mol)
CC1C[SH+]1: S; 826

### CC#CC(C)CC=O

CC#CC(C)CC=[OH+]: O; 836

### O=C1CC1CO

O=C1CC1C[OH2+]: O; 787